# Bond dissociation enthalpy by substituent, calculated (isolated molecules, 298.15 K, machine-learned potential, ±0.5 kcal/mol)

substituent	molecule	product	bond dissociation enthalpy (kcal/mol)
H	fluoromethylbenzene (FCc1ccccc1)	FCc1[c]cccc1 + [H]	112.5
tert-butyl	CC(C)(C)c1ccc(CF)cc1	CC(C)(C)c1c[c]c(CF)cc1 + [H]	112.2
nitro	O=[N+]([O-])c1ccc(CF)cc1	O=[N+]([O-])c1c[c]c(CF)cc1 + [H]	113.4
methyl	Cc1ccc(CF)cc1	Cc1c[c]c(CF)cc1 + [H]	112.4
trifluoromethyl	FCc1ccc(C(F)(F)F)cc1	FCc1[c]cc(C(F)(F)F)cc1 + [H]	113.2
methoxy	COc1ccc(CF)cc1	COc1c[c]c(CF)cc1 + [H]	112.4